Tautomers (calculated, gas phase, 298.15 K, ±0.03 eV)

tautomer A,tautomer B,ΔH (A to B) (eV),ΔG (A to B) (eV),B at equilibrium (%)
CC(=O)Oc1ccc2ccc([N+](=O)[O-])cc2n1,C=C(O)Oc1ccc2ccc([N+](=O)[O-])cc2n1,0.870,0.915,<1
CC(=O)Nc1ccc2ccc(CN)nc2c1,C=C(O)N=c1ccc2ccc(CN)[nH]c-2c1,1.783,1.841,<1
CC(=O)Nc1ccc2ccc(CN)nc2c1,C=C(O)Nc1ccc2ccc(CN)nc2c1,1.030,1.060,<1
CC(=O)Nc1ccc2ccc(CN)nc2c1,CC(=O)N=c1ccc2ccc(CN)[nH]c-2c1,1.076,1.100,<1
CC(=O)Nc1ccc2ccc(CN)nc2c1,CC(O)=Nc1ccc2ccc(CN)nc2c1,0.440,0.462,<1
CC1CCCC(C(N)=O)N1,CC1CCCC(=C(N)O)N1,1.065,1.055,<1
CC1CCCC(C(N)=O)N1,CC1CCCC(C(=N)O)N1,0.524,0.537,<1
CCc1cccc(C(=O)CBr)c1,CCc1cccc(C(O)=CBr)c1,0.570,0.568,<1
O=C(O)C(=O)C1CO1,O=C(O)C(O)=C1CO1,0.463,0.468,<1
COC(=O)NCNC(C)=O,C=C(O)NCNC(=O)OC,1.101,1.172,<1
COC(=O)NCNC(C)=O,COC(=O)NCN=C(C)O,0.517,0.572,<1
COC(=O)NCNC(C)=O,C=C(O)NCN=C(O)OC,1.959,2.024,<1
COC(=O)NCNC(C)=O,COC(O)=NCN=C(C)O,1.383,1.456,<1
NC(=O)c1cccc2cc([N+](=O)[O-])[nH]c12,NC(O)=c1cccc2c1=NC([N+](=O)[O-])=C2,1.029,1.052,<1
NC(=O)c1cccc2cc([N+](=O)[O-])[nH]c12,N=C(O)C1C=CC=C2C=C([N+](=O)[O-])N=C21,2.314,2.298,<1
NC(=O)c1cccc2cc([N+](=O)[O-])[nH]c12,N=C(O)c1cccc2cc([N+](=O)[O-])[nH]c12,0.538,0.554,<1
NC(=O)c1cccc2cc([N+](=O)[O-])[nH]c12,NC(=O)C1C=CC=C2C=C([N+](=O)[O-])N=C21,1.637,1.621,<1
NC(=O)c1cccc(NC[N+](=O)[O-])c1,NC(=O)c1cccc(NC=[N+]([O-])O)c1,0.430,0.391,<1
NC(=O)c1cccc(NC[N+](=O)[O-])c1,N=C(O)c1cccc(NC[N+](=O)[O-])c1,0.502,0.511,<1
NC(=O)c1cccc(NC[N+](=O)[O-])c1,N=C(O)c1cccc(NC=[N+]([O-])O)c1,0.936,0.910,<1